Enthalpies of isomers (computed, isolated molecules, 298.15 K, ±0.19 kcal/mol)

C6H12N2:

isomer: relative enthalpy (kcal/mol)
C=C(/C=C/N)N(C)C: 2.5
C=C(/C=C\N)N(C)C: 0.0

C8H16NP:

CP(C)[C@H]1CCC=C[C@H]1N: 0.2
CP(C)[C@H]1CCC=C[C@@H]1N: 0.0